**Calculated conformers (isolated molecules, atoms numbered as in the SMILES, hydrogens last, ±0.4 kJ/mol)**

**C=C[C@@H](OC/C=C/N(C)C)c1ccc(C#N)cc1**

conformer	shape	relative energy (kJ/mol)
1	C1-C2-C3-O4 0°; C2-C3-O4-C5 -175°; C3-O4-C5-C6 62°; O4-C5-C6-C7 -117°; C6-C7-N8-C9 -8°	0.00
2	C1-C2-C3-O4 -131°; C2-C3-O4-C5 -150°; C3-O4-C5-C6 -59°; O4-C5-C6-C7 112°; C6-C7-N8-C9 -147°	0.26
3	C1-C2-C3-O4 -129°; C2-C3-O4-C5 -149°; C3-O4-C5-C6 -63°; O4-C5-C6-C7 113°; C6-C7-N8-C9 150°	1.49
4	C1-C2-C3-O4 123°; C2-C3-O4-C5 -69°; C3-O4-C5-C6 -173°; O4-C5-C6-C7 -118°; C6-C7-N8-C9 -10°	4.20
5	C1-C2-C3-O4 126°; C2-C3-O4-C5 -166°; C3-O4-C5-C6 -178°; O4-C5-C6-C7 112°; C6-C7-N8-C9 -147°	5.77

**C=C[C@@H](OC/C=C\N(C)C)c1ccc(C#N)cc1**

conformer	shape	relative energy (kJ/mol)
1	C1-C2-C3-O4 -138°; C2-C3-O4-C5 -164°; C3-O4-C5-C6 171°; O4-C5-C6-C7 94°; C6-C7-N8-C9 1°	0.00
2	C1-C2-C3-O4 -137°; C2-C3-O4-C5 -167°; C3-O4-C5-C6 169°; O4-C5-C6-C7 99°; C6-C7-N8-C9 179°	3.81
3	C1-C2-C3-O4 -10°; C2-C3-O4-C5 -80°; C3-O4-C5-C6 -70°; O4-C5-C6-C7 119°; C6-C7-N8-C9 -151°	4.69

**Fc1ccc(CC[C@@H](Br)c2ccccc2)cc1**

conformer	shape	relative energy (kJ/mol)
1	C4-C5-C6-C7 77°; C5-C6-C7-C8 59°; C6-C7-C8-Br9 63°; C7-C8-C10-C11 122°	0.00
2	C4-C5-C6-C7 -66°; C5-C6-C7-C8 -59°; C6-C7-C8-Br9 178°; C7-C8-C10-C11 -48°	0.18
3	C4-C5-C6-C7 67°; C5-C6-C7-C8 80°; C6-C7-C8-Br9 175°; C7-C8-C10-C11 130°	4.01
4	C4-C5-C6-C7 81°; C5-C6-C7-C8 179°; C6-C7-C8-Br9 174°; C7-C8-C10-C11 -59°	4.31
5	C4-C5-C6-C7 87°; C5-C6-C7-C8 -179°; C6-C7-C8-Br9 175°; C7-C8-C10-C11 125°	4.35